Proton affinities (calculated, isolated molecules, 298.15 K, ±0.5 kcal/mol)

C#CCC(N)Cc1ccccc1:

ion formed: atom | proton affinity (kcal/mol)
C#CCC([NH3+])Cc1ccccc1: N | 225.3

CC(=O)Nc1ccc2cc(OC(C)=O)oc2c1:

CC(=O)Oc1cc2ccc(NC(C)=[OH+])cc2o1: O | 217.9
CC(=O)Nc1ccc2cc(OC(C)=[OH+])oc2c1: O | 199.2

CN(CC(=O)O)C(=O)CC=O:

CN(CC(=O)O)C(=[OH+])CC=O: O | 218.7